Calculated positions (Å), relaxed molecules. Atoms in the order of the SMILES, hydrogens last

{"atoms": ["C", "C", "C", "C", "C", "C", "O", "C", "N", "O", "H", "H", "H", "H", "H", "H", "H", "H", "H", "H", "H"],
 "positions": [[-1.45, -2.529, -0.903], [-0.749, -2.217, 0.417], [-0.482, -0.751, 0.562], [0.736, -0.219, 0.665], [1.028, 1.264, 0.741], [-0.189, 1.985, 1.258], [-0.951, 2.669, 0.612], [1.648, 1.702, -0.587], [0.821, 2.289, -1.476], [2.818, 1.451, -0.808], [-1.672, -3.591, -0.985], [-2.388, -1.98, -0.982], [-0.823, -2.243, -1.747], [0.191, -2.766, 0.485], [-1.377, -2.553, 1.245], [-1.355, -0.104, 0.541], [1.612, -0.858, 0.658], [1.816, 1.405, 1.486], [-0.377, 1.818, 2.331], [1.224, 2.609, -2.338], [-0.081, 2.618, -1.174]]}

Bonds of each atom but hydrogen, with their lengths:
C1: C2 1.527, H11 1.088, H12 1.090, H13 1.090
C2: C1 1.527, C3 1.497, H14 1.091, H15 1.092
C3: C2 1.497, C4 1.333, H16 1.087
C4: C3 1.333, C5 1.513, H17 1.084
C5: C4 1.513, C6 1.506, C8 1.530, H18 1.094
C6: C5 1.506, O7 1.211, H19 1.102
O7: C6 1.211
C8: C5 1.530, N9 1.349, O10 1.217
N9: C8 1.349, H20 1.004, H21 1.007
O10: C8 1.217

Double bonds: C3=C4, C6=O7, C8=O10

C5 [C@H]: H18, C6, C8 anticlockwise seen from C4
C3=C4 E: C2 and C5 on opposite sides

SMILES: CC/C=C/[C@H](C=O)C(N)=O

---

{"atoms": ["C", "C", "C", "C", "C", "O", "O", "C", "C", "C", "O", "H", "H", "H", "H", "H", "H", "H", "H", "H", "H"],
 "positions": [[-1.105, -2.376, -1.222], [-1.036, -1.127, -0.741], [-0.943, 0.021, -1.66], [-0.164, 1.097, -1.502], [0.792, 1.251, -0.39], [1.17, 0.369, 0.347], [1.228, 2.516, -0.307], [2.159, 2.753, 0.753], [-1.181, -0.859, 0.731], [-0.673, -1.895, 1.695], [-1.731, 0.153, 1.107], [-1.172, -3.232, -0.568], [-1.092, -2.565, -2.286], [-1.564, -0.025, -2.547], [-0.197, 1.904, -2.219], [3.047, 2.14, 0.619], [1.704, 2.517, 1.712], [2.405, 3.806, 0.694], [-1.249, -2.816, 1.608], [0.368, -2.123, 1.474], [-0.77, -1.509, 2.704]]}

Bonds of each atom but hydrogen, with their lengths:
C1: C2 1.340, H12 1.079, H13 1.081
C2: C1 1.340, C3 1.473, C9 1.503
C3: C2 1.473, C4 1.338, H14 1.084
C4: C3 1.338, C5 1.475, H15 1.080
C5: C4 1.475, O6 1.210, O7 1.341
O6: C5 1.210
O7: C5 1.341, C8 1.431
C8: O7 1.431, H16 1.087, H17 1.087, H18 1.083
C9: C2 1.503, C10 1.504, O11 1.212
C10: C9 1.504, H19 1.090, H20 1.088, H21 1.085
O11: C9 1.212

Double bonds: C1=C2, C3=C4, C5=O6, C9=O11

C3=C4 Z: C2 and C5 on the same side

SMILES: C=C(/C=C\C(=O)OC)C(C)=O